## Bonds broken and formed (computed, gas phase, 298.15 K, bond dissociation enthalpies in kJ/mol, ±2 kJ/mol)

CC(=O)OCC(=O)C=CCCO + Cl -> CC(=O)OCl + CC(=O)C=CCCO: ΔH 173 kJ/mol
  broken: O-C in CC(=O)OCC(=O)C=CCCO 340, Cl-H in Cl 431
  formed: O-Cl in CC(=O)OCl 197, C-H in CC(=O)C=CCCO 401

CC(=O)OCC(N)CCl + BrBr -> CC(=O)OBr + NC(CCl)CBr: ΔH 87 kJ/mol
  broken: O-C in CC(=O)OCC(N)CCl 372, Br-Br in BrBr 192
  formed: O-Br in CC(=O)OBr 178, C-Br in NC(CCl)CBr 299

COC(=O)COc1cccc(C(C)=O)c1 + [H][H] -> C + CC(=O)c1cccc(OCC(=O)O)c1: ΔH -93 kJ/mol
  broken: C-O in COC(=O)COc1cccc(C(C)=O)c1 375, H-H in [H][H] 435
  formed: C-H in C 438, O-H in CC(=O)c1cccc(OCC(=O)O)c1 465